Geometry of CS(=O)(=O)c1cc(N)oc1C(=O)O, C6H7NO5S, computed (gas phase, Å, at the energy minimum):

20
C6H7NO5S
C 0.9043 -2.5314 -0.1131
S 0.6626 -1.2579 -1.3060
O 1.9161 -0.9645 -1.9224
O -0.4635 -1.6358 -2.1242
C 0.2042 0.1262 -0.3473
C 1.1524 1.0911 0.1038
C 0.4212 1.9714 0.8456
N 0.7436 3.0813 1.5804
O -0.8748 1.6114 0.8875
C -1.0254 0.4722 0.1505
C -2.4103 -0.0635 0.1462
O -3.2428 0.3900 0.8829
O -2.6728 -1.0677 -0.6880
H 1.6629 -2.2072 0.5936
H -0.0415 -2.7337 0.3827
H 1.2438 -3.4031 -0.6690
H 2.2016 1.1186 -0.1259
H -0.0302 3.7062 1.7370
H 1.5766 3.5547 1.2766
H -1.9280 -1.2582 -1.2910

Rotational constants (GHz): 0.938, 0.663, 0.427